Reaction enthalpies from bond strengths (calculated, isolated molecules, 298.15 K, bond dissociation enthalpies in kJ/mol, from a machine-learned potential, ±1.9 kJ/mol):

ClCNCCl + BrBr -> ClCNC(Cl)Br + Br; broken C-H in ClCNCCl 393.7, Br-Br in BrBr 192.5; formed C-Br in ClCNC(Cl)Br 253.3, H-Br in Br 364.7; ΔH 586.2 - 618.0 = -31.8 kJ/mol

FCNCC(F)(F)F + N -> NCNCC(F)(F)F + F; broken C-F in FCNCC(F)(F)F 470.3, N-H in N 448.6; formed C-N in NCNCC(F)(F)F 342.2, F-H in F 570.3; ΔH 918.9 - 912.5 = 6.4 kJ/mol

FCNCC1CC1 + Br -> BrC1CC1 + CNCF; broken C-C in FCNCC1CC1 391.6, Br-H in Br 364.7; formed C-Br in BrC1CC1 324.3, C-H in CNCF 396.2; ΔH 756.3 - 720.5 = 35.8 kJ/mol

N#CCNCBr + F -> FCBr + N#CCN; broken C-N in N#CCNCBr 369.2, F-H in F 570.3; formed C-F in FCBr 458.1, N-H in N#CCN 429.6; ΔH 939.5 - 887.7 = 51.8 kJ/mol